# Proton affinities, calculated (isolated molecules, 298.15 K, ±2 kJ/mol)

## Oc1ccc2ccc(C3CC3)cc2n1

ion formed	atom	proton affinity (kJ/mol)
Oc1ccc2ccc(C3CC3)cc2[nH+]1	N	950
[OH2+]c1ccc2ccc(C3CC3)cc2n1	O	761

## C#CCOc1cccc(OC)c1

ion formed	atom	proton affinity (kJ/mol)
C#CC[OH+]c1cccc(OC)c1	O	796
C#CCOc1cccc([OH+]C)c1	O	794

## COC(=O)COC(=O)C(N)N

ion formed	atom	proton affinity (kJ/mol)
COC(=O)COC(=O)C(N)[NH3+]	N	948

## CCCSCC

ion formed	atom	proton affinity (kJ/mol)
CCC[SH+]CC	S	860

## CC(C=O)CS

ion formed	atom	proton affinity (kJ/mol)
CC(C=[OH+])CS	O	816

## C[Si](C)(C)C(F)(F)C1CCNC1

ion formed	atom	proton affinity (kJ/mol)
C[Si](C)(C)C(F)(F)C1CC[NH2+]C1	N	961

## CC(=O)CC(C)(O)C#N

ion formed	atom	proton affinity (kJ/mol)
CC(=[OH+])CC(C)(O)C#N	O	829
CC(=O)CC(C)(O)C#[NH+]	N	810